Geometry of N#C[C@@H]1C[C@@H](C(F)(F)F)CO1, C6H6F3NO (computed, isolated molecules, Å, at the energy minimum):

Rotational constants (GHz): 2.432, 0.668, 0.645

17
C6H6F3NO
H -0.43 1.67 -1.05
C 0.66 -0.80 0.85
O 1.36 -0.99 -0.38
C -1.85 -0.59 0.62
H 1.32 -0.32 1.57
H 0.37 -1.78 1.21
H -0.85 0.04 -1.63
H 1.48 0.00 -2.15
F -1.89 -1.68 -0.16
N 2.80 2.08 -0.14
H -0.58 0.96 1.21
C -0.53 0.13 0.52
C -0.25 0.60 -0.92
C 2.12 1.25 -0.58
F -2.08 -0.99 1.88
F -2.86 0.20 0.26
C 1.22 0.21 -1.11